# Calculated geometry and vibrations (gas phase, Å, at the energy minimum)

## O=[N+]([O-])c1ccc(/C=C/C=C\C=C\B(O)O)cc1, C12H12BNO4

Frequencies (harmonic, cm-1): 12, 28, 32, 50, 56, 88, 111, 132, 168, 172, 189, 234, 259, 316, 329, 354, 414, 427, 431, 486, 508, 515, 518, 534, 564, 634, 651, 653, 691, 697, 758, 787, 835, 842, 854, 857, 875, 881, 893, 963, 984, 994, 1004, 1010, 1026, 1031, 1033, 1044, 1123, 1134, 1162, 1202, 1219, 1240, 1274, 1296, 1320, 1339, 1350, 1360, 1373, 1383, 1423, 1435, 1460, 1534, 1579, 1612, 1643, 1647, 1663, 1670, 3116, 3146, 3149, 3167, 3171, 3187, 3189, 3204, 3235, 3235, 3862, 3897
Zero-point energy: 598 kJ/mol
Entropy at 298.15 K (vibrations below 60 cm^-1 counted as 60): 563.4 J/(mol K)
Rotational constants (GHz): 0.893, 0.116, 0.102

30
C12H12BNO4
H -4.3082 -1.9593 -2.5604
C -2.9929 -0.0255 -1.2867
C 1.0748 1.6522 1.0746
H -3.9960 0.2345 -1.6039
H 3.8326 -0.3420 1.3028
H -0.4451 -0.2116 -0.2740
O -1.5113 -4.0257 -2.2413
H -1.2973 -4.9254 -2.4956
H 1.5708 -0.3058 0.3131
N 4.9668 1.5664 2.7548
C -0.2763 1.7284 0.5253
C 3.6217 1.5984 2.1746
C 3.1811 0.5065 1.4382
C -2.2715 0.9104 -0.6273
O 5.3351 2.5455 3.3879
H -4.4100 -4.3355 -3.4746
B -2.7808 -3.6896 -2.6047
H 0.9294 3.6014 1.9614
H -1.5472 -1.6589 -1.3244
O 5.6398 0.5622 2.5709
H -2.7300 1.8766 -0.4502
O -3.5303 -4.6359 -3.2491
H 3.2125 3.5475 2.9469
C -0.9288 0.7444 -0.1243
C 1.5609 2.7352 1.8170
H -0.7894 2.6732 0.6726
C 1.9105 0.5406 0.8918
C -2.5474 -1.3618 -1.6165
C 2.8314 2.7182 2.3726
C -3.3051 -2.2647 -2.2712

## CP(C)[C@H]1[C@H](C#Cc2nnc[nH]2)C[C@@]1(B(O)O)[N+](=O)[O-], C10H14BN4O4P

Frequencies (harmonic, cm-1): 8, 23, 28, 51, 55, 63, 73, 95, 106, 134, 156, 164, 192, 206, 214, 227, 261, 292, 308, 319, 340, 368, 403, 440, 452, 515, 530, 540, 547, 551, 579, 660, 674, 680, 689, 718, 730, 735, 750, 774, 811, 834, 841, 879, 907, 913, 937, 964, 967, 990, 1011, 1018, 1031, 1042, 1059, 1073, 1100, 1113, 1139, 1155, 1200, 1240, 1256, 1270, 1281, 1318, 1334, 1358, 1381, 1391, 1405, 1413, 1458, 1464, 1468, 1474, 1475, 1480, 1508, 1565, 1594, 2309, 3026, 3030, 3050, 3068, 3100, 3116, 3118, 3128, 3131, 3170, 3279, 3672, 3736, 3853
Zero-point energy: 667 kJ/mol
Entropy at 298.15 K (vibrations below 60 cm^-1 counted as 60): 630.0 J/(mol K)
Rotational constants (GHz): 0.553, 0.151, 0.142

34
C10H14BN4O4P
H 0.9183 0.1123 0.5444
H 0.0855 -2.4378 -2.0188
H -1.1279 2.4660 -0.4826
H -0.0828 2.4154 0.9483
O 1.3114 -0.9494 -3.4749
O 3.1256 -0.1089 -2.6628
H -6.4318 -0.8188 2.9043
N -4.6474 0.1508 3.5180
C -5.4140 -0.5326 2.7105
H 2.8663 3.3341 -0.2118
C 0.2953 -1.8323 -1.1434
H 4.2418 -0.8282 -1.2985
P 1.1492 1.8963 -1.1282
C -0.1376 2.7098 -0.1005
C 2.6353 2.2735 -0.1187
H 3.1966 -2.5119 1.4079
H -0.0054 3.7888 -0.1753
C 0.8344 0.1730 -0.5433
H 3.4875 1.7115 -0.4983
N 2.0484 -0.6959 -2.5428
C -0.4897 -0.5067 -0.9983
C -2.4762 -0.3889 0.7613
N -3.4268 0.3019 2.8980
H 2.4839 2.0364 0.9356
H -0.7905 -0.1316 -1.9777
O 2.4469 -2.2617 0.8629
C 1.6243 -1.0521 -1.1460
N -4.7466 -0.8434 1.5692
B 2.8324 -1.5795 -0.2470
C -3.5043 -0.2996 1.7320
H -5.0775 -1.3570 0.7732
H 0.2347 -2.4270 -0.2359
O 4.1390 -1.3532 -0.4941
C -1.5982 -0.4535 -0.0665

## O=[N+]([O-])[C@H]1CC[C@H](B(O)O)[C@@H]2C[C@@H]21, C7H12BNO4

Frequencies (harmonic, cm-1): 32, 44, 47, 117, 146, 223, 250, 266, 278, 320, 378, 416, 453, 513, 526, 550, 618, 622, 651, 712, 751, 784, 808, 844, 852, 918, 932, 938, 965, 1008, 1017, 1040, 1048, 1063, 1077, 1099, 1137, 1150, 1181, 1198, 1234, 1244, 1256, 1312, 1339, 1346, 1370, 1380, 1381, 1401, 1412, 1430, 1451, 1492, 1500, 1509, 1610, 2993, 3029, 3044, 3083, 3097, 3113, 3131, 3159, 3198, 3224, 3858, 3899
Zero-point energy: 535 kJ/mol
Entropy at 298.15 K (vibrations below 60 cm^-1 counted as 60): 455.3 J/(mol K)
Rotational constants (GHz): 1.938, 0.426, 0.388

25
C7H12BNO4
C 0.5606 -1.0490 -0.4855
H -1.4394 -0.3794 -1.0511
H -1.4561 1.8908 0.4123
C -0.3978 -0.1832 -1.3221
C -0.6615 -0.3842 1.7457
C 0.1703 0.8024 1.3379
H 0.8402 -2.7670 -2.4593
O 1.3697 3.2064 0.7714
C -0.3871 1.7345 0.2851
C -0.0847 1.2965 -1.1453
H -0.6583 1.9136 -1.8359
O 0.4131 -3.2869 -1.7797
H 1.4503 -0.9672 1.5241
H 1.5609 -0.8893 -0.9078
H 0.9778 1.4612 -1.3389
H -0.6756 -0.6512 2.7919
H -1.6025 -0.5234 1.2298
O -0.5354 4.0520 0.1736
H -0.3064 -0.4483 -2.3758
H -0.5029 -2.7572 1.1589
H 0.7309 1.2937 2.1182
N 0.1980 3.1130 0.4422
B 0.1988 -2.5927 -0.6262
C 0.6126 -0.5835 0.9567
O -0.3759 -3.3017 0.3798